# Calculated conformers of FC(F)(F)O[C@@]12CCC[C@H]1COC[C@@H]2S (gas phase, atoms numbered as in the SMILES, hydrogens last, from a machine-learned potential, ±0.004 eV)

conformer: shape | energy above the lowest (eV)
- 1: F1-C2-O5-C6 160°; C2-O5-C6-C7 49°; C13-C14-S15-H28 -54° | 0.000
- 2: F1-C2-O5-C6 160°; C2-O5-C6-C7 49°; C13-C14-S15-H28 54° | 0.014
- 3: F1-C2-O5-C6 46°; C2-O5-C6-C7 -60°; C13-C14-S15-H28 160° | 0.198
- 4: F1-C2-O5-C6 69°; C2-O5-C6-C7 -176°; C13-C14-S15-H28 164° | 0.206